Geometry and vibrations (computed, gas phase, Å, at the energy minimum):

CC(C)[C@H]1CCC[C@H]1CO, C9H18O:

28
CC(C)[C@H]1CCC[C@H]1CO
C -0.208 0.790 0.909
C -0.681 -1.377 1.904
H -0.599 1.790 0.716
H -1.050 -2.297 -0.062
H 0.626 1.518 -3.045
H 0.166 -1.704 2.506
H 1.719 -0.061 1.383
O 1.446 1.788 2.290
H 0.356 -0.890 -3.517
H -0.584 0.510 3.047
H -1.539 -1.963 2.229
H 2.384 1.893 2.454
C -0.528 -0.180 -0.243
H 1.785 1.335 0.297
H -1.246 -0.939 -2.781
C -0.929 0.131 2.087
H -1.996 0.346 2.010
H 0.426 2.174 -1.419
H 0.010 -2.051 -2.236
H 0.634 -1.940 0.252
C 0.255 0.000 -1.542
C -0.383 -1.571 0.400
C 1.280 0.921 1.173
C -0.177 -1.034 -2.577
C 0.079 1.405 -2.108
H 1.318 -0.162 -1.329
H -0.977 1.596 -2.314
H -1.588 -0.027 -0.483

Vibrational wavenumbers, cm⁻¹: 72, 87, 117, 159, 166, 217, 237, 246, 253, 293, 326, 372, 417, 457, 514, 643, 655, 798, 832, 849, 892, 911, 929, 934, 975, 989, 1003, 1036, 1050, 1076, 1080, 1106, 1148, 1184, 1194, 1208, 1220, 1240, 1261, 1274, 1290, 1315, 1319, 1327, 1346, 1352, 1362, 1383, 1404, 1407, 1422, 1461, 1494, 1495, 1498, 1502, 1511, 1518, 1520, 1531, 2987, 3001, 3011, 3025, 3028, 3035, 3045, 3049, 3061, 3071, 3089, 3095, 3100, 3108, 3113, 3117, 3122, 3860
Zero-point energy: 7.054 eV
Entropy at 298.15 K (vibrations below 60 cm^-1 counted as 60): 431.9 J/(mol K)
Rotational constants (GHz): 1.755, 0.999, 0.737

CC(C)[C@H]1CCC[C@@H]1CO, C9H18O:

28
CC(C)[C@H]1CCC[C@@H]1CO
H 0.673 1.737 0.934
C 0.416 -0.173 0.027
H -1.122 -0.029 -2.201
H -1.844 -0.455 1.978
H -0.545 -2.496 2.310
C -1.134 -0.128 -0.048
H 0.788 -0.687 -0.870
C 2.590 1.085 0.240
H 1.160 1.507 -2.072
H 3.059 2.068 0.243
H 1.234 2.999 -1.137
C -1.642 -1.042 1.081
H -0.418 -2.751 0.573
C -0.473 -1.986 1.351
H -1.356 -1.649 -1.549
H -3.295 0.379 -1.473
H 3.020 0.513 -0.586
H -0.302 2.158 -1.329
O -3.029 -0.538 -1.558
H 1.680 -1.579 1.154
C 0.769 2.014 -1.187
H 0.783 -0.429 2.143
C 1.080 1.204 0.066
C 0.730 -1.055 1.246
H -1.489 0.897 0.100
C -1.619 -0.600 -1.410
H 2.854 0.582 1.169
H -2.566 -1.547 0.803

Vibrational wavenumbers, cm⁻¹: 64, 85, 122, 186, 198, 228, 241, 261, 269, 323, 335, 364, 405, 470, 512, 568, 635, 834, 853, 882, 894, 913, 930, 941, 972, 982, 997, 1018, 1050, 1078, 1097, 1102, 1132, 1160, 1181, 1199, 1219, 1248, 1264, 1274, 1300, 1327, 1337, 1349, 1351, 1358, 1376, 1382, 1400, 1405, 1418, 1421, 1492, 1494, 1499, 1500, 1509, 1511, 1518, 1521, 2974, 3001, 3014, 3015, 3020, 3025, 3028, 3037, 3048, 3081, 3096, 3097, 3100, 3101, 3108, 3110, 3118, 3840
Zero-point energy: 7.052 eV
Entropy at 298.15 K (vibrations below 60 cm^-1 counted as 60): 428.9 J/(mol K)
Rotational constants (GHz): 1.709, 0.990, 0.688

CC(C)[C@H]1CCC[C@@H]1Cc1ccccc1, C15H22:

37
CC(C)[C@H]1CCC[C@@H]1Cc1ccccc1
H -0.868 -1.136 -5.748
H -0.488 1.159 1.769
H -1.427 -2.677 -3.891
C 0.374 0.017 0.145
H -1.414 -1.867 -1.565
H 3.143 1.934 0.608
H 2.486 -0.240 -0.287
H -0.287 2.027 -2.920
C 0.298 0.402 1.650
H 2.366 0.295 2.273
C -1.174 -1.647 -3.683
H -0.302 1.222 -5.252
H -2.198 -0.594 2.399
H -0.267 -1.195 4.682
C -0.535 0.995 -3.131
C -1.165 -1.188 -2.372
C -0.051 -0.769 2.568
H 1.696 0.876 -1.390
H -1.490 -1.688 1.210
C -0.543 0.542 -4.448
H 0.992 -0.014 4.326
C -0.842 0.138 -2.076
C -1.423 -1.348 2.243
H -1.650 -2.196 2.889
C 0.001 -0.359 4.036
H -1.733 0.336 -0.147
H 0.702 -1.548 2.400
H -0.734 1.697 -0.620
C -0.800 0.606 -0.647
H 1.584 1.794 2.770
C 1.649 1.063 1.965
H -0.707 0.450 4.227
H 1.506 2.558 0.418
C -0.861 -0.782 -4.727
H 0.339 -1.070 0.041
C 1.733 0.548 -0.351
C 2.090 1.659 0.633

Vibrational wavenumbers, cm⁻¹: 30, 38, 65, 79, 98, 169, 191, 221, 240, 258, 267, 318, 349, 371, 397, 411, 447, 466, 511, 562, 589, 629, 634, 711, 754, 812, 833, 858, 866, 876, 887, 916, 928, 930, 943, 968, 976, 986, 996, 1003, 1014, 1019, 1050, 1060, 1081, 1093, 1103, 1125, 1164, 1172, 1187, 1198, 1199, 1215, 1233, 1240, 1265, 1271, 1300, 1322, 1329, 1336, 1345, 1349, 1357, 1359, 1362, 1382, 1394, 1404, 1420, 1484, 1489, 1492, 1495, 1497, 1500, 1511, 1514, 1519, 1532, 1631, 1653, 2982, 3001, 3018, 3023, 3024, 3027, 3032, 3035, 3048, 3071, 3094, 3094, 3095, 3100, 3102, 3110, 3117, 3163, 3168, 3184, 3193, 3206
Zero-point energy: 9.121 eV
Entropy at 298.15 K (vibrations below 60 cm^-1 counted as 60): 501.9 J/(mol K)
Rotational constants (GHz): 1.188, 0.317, 0.269

CC(C)[C@H]1CCC[C@H]1Cl, C8H15Cl:

24
CC(C)[C@H]1CCC[C@H]1Cl
H 2.152 -2.573 -0.453
H 0.652 1.929 0.080
H -2.863 0.263 -0.063
C -2.196 0.807 -0.735
H -2.771 1.109 -1.607
H -0.722 -0.635 0.918
H -1.359 -1.127 -1.360
H -1.345 2.803 -0.683
C -1.048 -0.124 -1.084
H 2.073 0.433 1.719
C -0.164 -0.067 0.160
C 1.156 -2.133 -0.418
H 1.405 -1.139 2.161
H 2.947 -1.042 1.313
C 1.225 -0.685 0.052
H -2.168 2.357 0.798
H -0.098 1.555 1.622
C 1.955 -0.597 1.388
H 0.723 -2.213 -1.415
C -0.192 1.421 0.547
C -1.528 1.979 0.003
H 1.786 -0.108 -0.688
H 0.552 -2.731 0.268
Cl -0.172 0.519 -2.525

Vibrational wavenumbers, cm⁻¹: 70, 98, 129, 158, 211, 238, 252, 304, 354, 383, 437, 491, 606, 640, 725, 804, 839, 895, 913, 924, 932, 967, 981, 1009, 1030, 1055, 1107, 1139, 1168, 1190, 1210, 1228, 1251, 1271, 1289, 1304, 1314, 1334, 1345, 1356, 1364, 1404, 1405, 1421, 1487, 1493, 1494, 1502, 1512, 1518, 1520, 2980, 3025, 3027, 3042, 3043, 3056, 3074, 3097, 3102, 3103, 3114, 3116, 3118, 3127, 3130
Zero-point energy: 5.903 eV
Entropy at 298.15 K (vibrations below 60 cm^-1 counted as 60): 407.7 J/(mol K)
Rotational constants (GHz): 1.825, 1.111, 0.846

CC(C)[C@H]1CCC[C@@H]1N(C)C, C10H21N:

32
CC(C)[C@H]1CCC[C@@H]1N(C)C
C -0.029 0.283 -0.853
H -0.593 -0.387 -3.377
H -2.395 -0.780 -0.183
H -1.726 -1.682 -1.558
H 2.544 0.777 0.072
C 0.919 1.443 -1.182
H -0.349 -2.081 3.225
C 1.491 -1.568 1.278
C 0.044 -1.087 1.336
C -0.178 0.292 0.691
H -1.503 -0.804 2.832
C -0.453 -1.093 2.778
H 1.571 -2.568 1.705
H -2.099 0.548 -3.462
H 0.118 -0.392 3.390
H 0.321 2.349 -1.305
H 0.250 2.313 1.350
H 2.324 2.524 0.106
H -3.119 -0.604 -1.780
H -0.561 -1.804 0.772
C -2.177 -0.725 -1.247
H 1.867 -1.613 0.256
H -0.564 1.383 -3.238
H 0.451 -0.665 -1.161
H -1.201 0.596 0.920
N -1.315 0.408 -1.537
H 2.148 -0.913 1.851
C 0.795 1.381 1.194
C -1.127 0.491 -2.977
H 1.487 1.282 -2.097
C 1.796 1.572 0.057
H 1.265 1.123 2.142

Vibrational wavenumbers, cm⁻¹: 84, 97, 98, 191, 199, 230, 236, 264, 278, 286, 301, 328, 345, 377, 419, 454, 511, 536, 570, 647, 775, 870, 879, 900, 927, 934, 937, 958, 973, 994, 1042, 1066, 1070, 1076, 1097, 1115, 1133, 1163, 1168, 1199, 1208, 1228, 1254, 1268, 1284, 1308, 1314, 1322, 1340, 1354, 1362, 1364, 1390, 1398, 1408, 1423, 1441, 1470, 1490, 1491, 1496, 1499, 1501, 1502, 1510, 1512, 1518, 1519, 1520, 2890, 2927, 2933, 3020, 3026, 3032, 3036, 3042, 3049, 3056, 3082, 3084, 3093, 3098, 3100, 3103, 3106, 3108, 3111, 3131, 3137
Zero-point energy: 8.157 eV
Entropy at 298.15 K (vibrations below 60 cm^-1 counted as 60): 444.2 J/(mol K)
Rotational constants (GHz): 1.451, 0.853, 0.645